## Calculated isomers (gas phase, 298.15 K)

### C11H12F3N (±0.03 eV)

isomer,ΔH relative to the lowest isomer listed (eV)
FC(F)(F)[C@@H]1CCN(c2ccccc2)C1,0.000
C=Cc1ccc(C(F)(F)F)cc1N(C)C,0.844
C=CN(C)Cc1ccc(C(F)(F)F)cc1,0.786

### C7H12N2Si (±0.009 eV)

isomer,ΔH relative to the lowest isomer listed (eV)
C[Si](C)(C)/C=C/C=N/C#N,0.000
C[Si](C)(C)/C=C/C=N\C#N,0.012
C[Si](C)(C)/C=C\C=N\C#N,0.054
C[Si](C)(C)/C=C\C=N/C#N,0.081